**Computed geometry (isolated molecules, Å, at the energy minimum)**

24
C12H11N
H 0.52 1.79 -3.56
H 2.18 -0.54 -1.62
C 0.07 1.09 -1.51
C 1.64 -0.64 -0.68
C 0.56 0.14 -0.48
C -1.44 -1.10 2.47
H -0.25 2.22 1.11
N -1.76 0.01 3.14
H -1.34 -0.39 -2.37
H -1.57 2.05 3.18
H -0.46 -2.06 0.82
C -1.32 1.16 2.63
H -1.81 1.35 -2.68
C 2.18 -1.56 0.25
C -1.03 0.65 -2.44
H 3.12 -3.05 1.69
C 2.69 -2.35 1.01
C -0.23 0.08 0.78
C -0.69 -1.12 1.31
C 0.36 0.90 -2.97
H -1.81 -2.03 2.89
C -0.57 1.25 1.46
H 0.94 0.05 -3.27
H -0.01 2.11 -1.17

Structure: C#C/C=C(\c1ccncc1)C1CC1